Computed vibrations (isolated molecules, harmonic)

**C=CC/C=C/C=C/C=C\CC(C)=O, C12H16O**

Vibrational wavenumbers, cm⁻¹: 19, 35, 40, 58, 77, 91, 105, 137, 171, 199, 217, 269, 283, 355, 388, 401, 456, 478, 503, 535, 603, 621, 672, 748, 816, 831, 883, 906, 909, 938, 948, 952, 955, 994, 1020, 1022, 1034, 1049, 1073, 1127, 1138, 1168, 1193, 1224, 1250, 1271, 1282, 1296, 1304, 1322, 1326, 1334, 1357, 1393, 1440, 1456, 1471, 1480, 1484, 1488, 1631, 1683, 1687, 1698, 1775, 3026, 3041, 3066, 3073, 3112, 3125, 3136, 3141, 3142, 3146, 3150, 3154, 3160, 3165, 3176, 3237
Zero-point energy: 647 kJ/mol
Entropy at 298.15 K (vibrations below 60 cm^-1 counted as 60): 523.2 J/(mol K)
Rotational constants (GHz): 2.199, 0.197, 0.186

**C=CC/C=C/C=C\C=C\CC(C)=O, C12H16O**

Vibrational wavenumbers, cm⁻¹: 21, 29, 35, 54, 81, 96, 115, 124, 155, 178, 223, 241, 291, 354, 371, 383, 458, 468, 493, 504, 593, 647, 686, 755, 804, 848, 853, 874, 904, 937, 946, 958, 964, 991, 1013, 1020, 1031, 1055, 1075, 1116, 1135, 1174, 1189, 1218, 1236, 1261, 1291, 1301, 1319, 1320, 1336, 1353, 1365, 1397, 1447, 1455, 1460, 1474, 1479, 1486, 1629, 1687, 1697, 1700, 1780, 3003, 3024, 3043, 3070, 3072, 3113, 3139, 3142, 3146, 3153, 3154, 3163, 3164, 3170, 3174, 3236
Zero-point energy: 645 kJ/mol
Entropy at 298.15 K (vibrations below 60 cm^-1 counted as 60): 526.0 J/(mol K)
Rotational constants (GHz): 2.180, 0.184, 0.175

**C=CC/C=C/C=C/C=C/N(C)C, C11H17N**

Vibrational wavenumbers, cm⁻¹: 28, 44, 62, 78, 90, 144, 172, 181, 216, 234, 242, 258, 304, 327, 384, 401, 426, 462, 472, 550, 611, 668, 798, 833, 874, 881, 904, 931, 933, 949, 971, 1014, 1021, 1071, 1085, 1110, 1127, 1128, 1168, 1170, 1190, 1212, 1251, 1274, 1300, 1320, 1323, 1326, 1343, 1345, 1386, 1404, 1448, 1455, 1473, 1479, 1492, 1498, 1515, 1527, 1648, 1686, 1690, 1700, 2976, 2983, 3022, 3068, 3086, 3089, 3128, 3129, 3132, 3135, 3138, 3140, 3144, 3152, 3161, 3181, 3235
Zero-point energy: 667 kJ/mol
Entropy at 298.15 K (vibrations below 60 cm^-1 counted as 60): 499.8 J/(mol K)
Rotational constants (GHz): 4.593, 0.195, 0.192

**C=CC/C=C/C=C\C=C/N(C)C, C11H17N**

Vibrational wavenumbers, cm⁻¹: 23, 35, 57, 64, 100, 120, 166, 178, 183, 221, 259, 292, 322, 336, 377, 422, 442, 487, 548, 581, 669, 766, 777, 789, 830, 847, 902, 934, 946, 948, 976, 1003, 1007, 1021, 1073, 1088, 1096, 1129, 1134, 1170, 1175, 1233, 1254, 1285, 1296, 1306, 1319, 1334, 1340, 1408, 1419, 1450, 1455, 1470, 1479, 1492, 1500, 1508, 1519, 1534, 1617, 1680, 1684, 1694, 2984, 2987, 3023, 3070, 3082, 3091, 3131, 3137, 3139, 3140, 3150, 3152, 3156, 3161, 3188, 3219, 3234
Zero-point energy: 669 kJ/mol
Entropy at 298.15 K (vibrations below 60 cm^-1 counted as 60): 500.1 J/(mol K)
Rotational constants (GHz): 3.778, 0.227, 0.220

**C=CC/C=C/C=C\C=C\N(C)C, C11H17N**

Vibrational wavenumbers, cm⁻¹: 28, 40, 58, 79, 96, 141, 162, 187, 190, 227, 241, 266, 324, 338, 383, 386, 444, 482, 517, 560, 644, 687, 768, 832, 846, 882, 901, 933, 941, 946, 978, 1003, 1020, 1054, 1072, 1086, 1118, 1128, 1136, 1171, 1181, 1228, 1244, 1270, 1295, 1318, 1319, 1333, 1351, 1354, 1388, 1448, 1455, 1459, 1475, 1479, 1493, 1498, 1516, 1528, 1632, 1685, 1688, 1696, 2976, 2984, 3022, 3069, 3086, 3087, 3131, 3134, 3137, 3140, 3140, 3149, 3152, 3156, 3166, 3200, 3235
Zero-point energy: 667 kJ/mol
Entropy at 298.15 K (vibrations below 60 cm^-1 counted as 60): 500.3 J/(mol K)
Rotational constants (GHz): 2.497, 0.242, 0.226

**C=CC/C=C/C=C/C=C/NC(C)=O, C11H15NO**

Vibrational wavenumbers, cm⁻¹: 23, 34, 38, 56, 66, 81, 116, 144, 164, 200, 221, 260, 292, 367, 372, 410, 422, 463, 511, 546, 558, 619, 650, 670, 804, 847, 882, 905, 935, 941, 949, 964, 981, 1006, 1020, 1020, 1057, 1068, 1127, 1155, 1190, 1206, 1231, 1253, 1273, 1295, 1314, 1316, 1326, 1328, 1337, 1376, 1407, 1455, 1477, 1480, 1496, 1531, 1652, 1687, 1696, 1708, 1765, 3026, 3056, 3074, 3134, 3134, 3138, 3139, 3141, 3143, 3150, 3154, 3159, 3219, 3236, 3646
Zero-point energy: 618 kJ/mol
Entropy at 298.15 K (vibrations below 60 cm^-1 counted as 60): 523.6 J/(mol K)
Rotational constants (GHz): 4.897, 0.152, 0.150